**Geometry, calculated (isolated molecules, Å, at the energy minimum)**

39
C12H20N2O4S
C -1.5648 -0.1923 1.8355
H -0.2608 -0.4421 -3.7365
C 0.1632 0.7643 -0.0251
N -2.5005 -2.2985 2.5288
C 0.6844 0.8793 1.4098
H -0.6731 1.4581 -0.1560
C 1.2163 1.1563 -1.0503
C 2.7800 2.8943 -1.3938
H 1.5585 1.1673 -3.1705
H 0.3110 -0.9887 2.4611
H 3.0803 3.8406 -0.9528
H -1.3135 -1.7411 -1.8904
S -0.5430 2.2728 -2.9202
H 2.6074 3.0417 -2.4633
C 0.7176 1.0227 -2.4930
H 0.9663 -1.0900 -2.6575
C -0.4478 -0.6174 -0.2745
O 1.7029 -1.7238 -0.3348
N -0.0458 -2.8740 0.5303
C -2.3442 -1.0610 2.7749
O -1.6094 -0.7792 0.5411
O 1.6073 2.4807 -0.7238
H 0.5504 -3.6576 0.7243
C 0.1444 -0.3757 -2.7258
C -0.9409 -0.7310 -1.7171
H 3.5826 2.1635 -1.2619
H -2.7346 -0.6253 3.6914
H -0.0107 3.2531 -2.1804
H 1.7298 0.5704 1.4459
H -0.9758 -2.8284 0.9189
H -1.7838 -0.0461 -1.8116
H -2.0599 0.7857 1.7946
O -3.2091 -2.9213 3.5654
H -3.3069 -3.8206 3.2450
H -0.1874 0.4313 3.3547
H 0.6463 1.9219 1.7187
H 2.0783 0.4892 -0.9472
C 0.5258 -1.7771 -0.0090
C -0.1407 -0.0020 2.3550

Structure: CO[C@@H]1[C@H](S)CC[C@]2(C(N)=O)O[C@@H](/C=N/O)CC[C@@H]12

40
C12H21NO5S
H -2.0938 -1.0880 1.6472
H -1.3977 0.9529 -1.2100
H -0.1265 0.5644 1.5154
H 2.2810 -4.7757 -0.4422
H 2.0056 -0.7560 -1.5487
H -1.1755 -2.8353 0.2509
C 0.7270 0.8506 -0.9795
H -3.8884 0.5006 1.6557
C -0.6588 2.7949 -0.4074
H -0.4849 -1.3946 -1.7274
H -0.3819 3.1987 -1.3821
H 3.8072 -0.8158 -0.1825
O 0.2833 3.2938 0.5184
C 0.1854 -1.6819 -0.9116
C -0.6169 -1.9057 0.3663
C -0.6533 1.2602 -0.4722
H -3.9878 2.2725 1.6661
O 1.8544 -0.6889 0.4949
H -2.3892 -0.7627 -0.0495
C -2.0016 1.5071 1.6121
H 3.2686 0.8256 0.2299
C -3.4616 1.4185 1.2516
H -0.0731 3.1488 1.4033
H 2.5614 -3.1574 0.2280
H -1.6632 3.1656 -0.1849
H 1.1293 -4.0949 0.7133
C -1.0150 0.6046 0.8834
S 0.9035 -3.2315 -1.5393
H 0.0759 -2.0428 1.1951
O -1.6116 2.3034 2.4446
C 1.2468 -0.5881 -0.7771
N 0.8090 1.1147 -2.4642
O 1.8632 1.5638 -2.8840
C 3.1944 -0.2283 0.5061
O -0.1503 0.8130 -3.1613
C 1.8026 -3.8584 -0.1066
C -1.6060 -0.7992 0.7128
H 3.5603 -0.3539 1.5205
H -3.5894 1.3817 0.1695
H 1.4674 1.5237 -0.5549

Structure: CO[C@@H]1[C@@H]([N+](=O)[O-])[C@H](CO)[C@@H](C(C)=O)CC[C@@H]1SC

40
C12H20BrCl2NO4
C 1.1515 2.1334 -1.8578
O -2.5011 -4.1849 1.0597
H 3.2716 0.4631 -1.7671
C 1.7157 2.4652 0.5709
H 2.2405 -2.0281 0.6943
C 3.1806 1.0523 -0.8629
C -2.4906 -2.8397 1.2114
C -1.3981 -2.1667 0.3786
H 1.0880 1.4233 -2.6822
H -0.7382 -2.3687 -1.5223
H 2.3927 2.1456 1.3633
H -2.4388 -2.5791 2.2628
H 3.5843 0.4932 -0.0249
H 0.7204 2.6015 0.9777
H -2.4375 1.9404 -1.3255
O -1.0452 1.6248 0.1725
H 0.1637 2.5431 -1.6628
Cl 1.2450 -1.0627 -1.5308
H 2.0771 3.4269 0.2139
H -0.0729 -1.2960 2.6472
O 2.4115 -1.2151 1.1831
H -3.0892 1.2077 0.1573
H -2.0219 -0.2569 1.3318
C 0.9018 0.1900 -0.2480
C -0.6575 0.3315 -0.2416
C 1.7222 1.4718 -0.6023
Br -4.2404 -2.0127 0.6317
N -1.5165 -2.6666 -0.9527
Cl 4.2628 2.4599 -1.1034
H 1.8053 2.9479 -2.1638
H -2.3897 -2.3742 -1.3731
H 1.3688 0.3712 1.8289
C -1.1918 -0.6873 0.7797
H -2.1994 -4.3548 0.1532
H -1.0383 0.1490 -1.2508
O -0.1154 -2.5232 0.9421
H -2.5984 2.9153 0.1557
C 1.2399 -0.4524 1.1261
C -2.3670 1.9290 -0.2339
C 0.0044 -1.2168 1.5642

Structure: CO[C@@H]1[C@@H]2[C@@H](O[C@@]2(N)[C@H](O)Br)[C@@H](O)[C@]1(Cl)C(C)(C)CCl

40
C12H20BrCl2NO4
H -0.1067 -1.8686 -1.6149
C 0.2715 -1.0108 0.8382
O -0.5076 2.6785 -3.0574
C -0.8393 -1.1470 -1.2309
H -1.6554 0.6947 1.7834
H 1.2765 0.1499 3.9810
H -0.1233 1.5935 1.7276
O 1.5305 1.1098 0.3586
H 2.0921 0.3971 2.4320
H -0.9838 0.8393 -0.5446
C -0.7027 0.3498 -2.5914
H -0.1042 -0.1892 -4.4372
H 1.7023 -0.5754 -0.7778
C -0.6826 0.8273 2.2489
C 2.1493 1.9373 -0.6124
H 1.9670 -1.2245 3.1280
C -1.1325 -1.5102 0.1981
H -1.7081 -1.6472 2.7578
C -0.6908 -1.5203 3.1232
H 2.6317 2.7465 -0.0736
H -0.2001 -2.4907 3.1016
H -2.1746 1.9001 -2.2414
C 0.1033 -0.4956 2.3065
Cl 1.3522 -2.4680 0.8639
C 1.4532 -0.2756 2.9952
N 0.3116 0.0752 -3.5520
H -1.9302 -0.8819 0.5912
H 0.9407 -0.6555 -3.2524
Cl -1.0400 1.4947 3.8705
O -1.6801 -0.7243 -2.3373
C 0.9389 -0.0095 -0.2335
H 1.4112 2.3479 -1.3043
O -1.4949 -2.8223 0.4847
H 0.2466 2.3322 -3.5553
H -0.7227 -3.3846 0.3626
C -0.2713 0.2305 -1.1078
Br -2.3882 1.3597 -4.6525
H -0.7381 -1.1830 4.1560
H 2.9001 1.3762 -1.1760
C -1.4018 1.6440 -2.9563

Structure: CO[C@@H]1[C@@H]2[C@H](O[C@@]2(N)[C@@H](O)Br)[C@@H](O)[C@]1(Cl)C(C)(C)CCl

40
C12H20BrCl2NO4
H 1.3836 2.0463 2.8964
H -2.7999 -1.2110 -2.6931
H -1.8412 -2.4687 -2.1950
H -0.8277 -1.1568 -0.4289
H 0.0253 1.0101 -3.4897
C 0.9030 -0.5842 -1.4613
Cl 0.3596 1.0406 4.7311
H -0.1761 -1.2633 3.4949
H -0.0873 1.7875 -0.6312
C 0.5749 1.3285 2.9756
C -0.1552 -1.0287 2.4328
C -0.8371 -0.7463 -2.4970
C 2.2527 -0.4999 2.7040
N -1.8959 -1.6552 -2.7912
C 0.9142 0.0466 2.1965
C 1.0183 0.3858 0.6740
H 1.2404 -1.7758 0.2808
C -0.7874 0.3032 -3.6048
H 2.5195 -1.4302 2.2088
C -0.4995 -0.3035 -1.0329
C -2.5280 1.6073 0.1862
H 0.0893 -1.9507 1.9074
H 3.3698 -0.0983 -0.3870
H 1.3813 0.2803 -1.9370
H 2.1653 -0.6917 3.7714
O -0.7328 -0.2642 -4.8370
H 3.0629 0.2102 2.5479
C 1.6120 -0.8567 -0.1678
O 2.9998 -0.9666 -0.1964
H -1.2425 -1.0866 -4.7827
Cl 2.2068 1.7463 0.4460
O 0.4277 -1.4789 -2.5019
H -2.3131 2.5196 -0.3744
O -1.3627 1.1124 0.8190
H -3.2436 1.8188 0.9748
Br -2.4149 1.4607 -3.4136
C -0.3226 0.8699 -0.0842
H -1.1442 -0.6969 2.1337
H -0.3492 1.7698 2.6280
H -2.9456 0.8701 -0.5019

Structure: CO[C@@H]1[C@@H]2[C@H](O[C@]2(N)[C@@H](O)Br)[C@@H](O)[C@]1(Cl)C(C)(C)CCl